# Conformers of O=C(O)C/C=C\C(=O)Cc1ccncc1 (computed, isolated molecules, atoms numbered as in the SMILES, hydrogens last, ±0.4 kJ/mol)

conformer  shape                                                                                                                        ΔE (kJ/mol)
1          O1-C2-O3-H16 -179°; O1-C2-C4-C5 102°; C2-C4-C5-C6 93°; C5-C6-C7-O8 -25°; C6-C7-C9-C10 69°; hydrogen bond O3-H···O8 1.78 Å    0.0
2          O1-C2-O3-H16 -180°; O1-C2-C4-C5 102°; C2-C4-C5-C6 93°; C5-C6-C7-O8 -25°; C6-C7-C9-C10 73°; hydrogen bond O3-H···O8 1.77 Å    0.1
3          O1-C2-O3-H16 -1°; O1-C2-C4-C5 15°; C2-C4-C5-C6 60°; C5-C6-C7-O8 12°; C6-C7-C9-C10 56°                                        1.9
4          O1-C2-O3-H16 -180°; O1-C2-C4-C5 102°; C2-C4-C5-C6 94°; C5-C6-C7-O8 -27°; C6-C7-C9-C10 -169°; hydrogen bond O3-H···O8 1.78 Å  2.8
5          O1-C2-O3-H16 -1°; O1-C2-C4-C5 16°; C2-C4-C5-C6 69°; C5-C6-C7-O8 -2°; C6-C7-C9-C10 -64°                                       5.0